**Bond dissociation enthalpies, computed (isolated molecules, 298.15 K, some bonds left out, ±0.02 eV)**

COCC(O)CCc1ccccc1:

bond,radicals formed,bond dissociation enthalpy (eV)
C-C,[CH2]C(O)COC + [CH2]c1ccccc1 (benzyl radical),3.430
C-O,[CH3] (methyl radical) + [O]CC(O)CCc1ccccc1,3.648
C-C,[CH2]OC + O[CH]CCc1ccccc1,3.700
C-O,C[O] (methoxy radical) + [CH2]C(O)CCc1ccccc1,3.809
C-C,COC[CH]O + [CH2]Cc1ccccc1,3.821
C-H,COCC(O)C[CH]c1ccccc1 + [H] (hydrogen atom),3.886
C-H,COC[C](O)CCc1ccccc1 + [H] (hydrogen atom),4.113
C-H,CO[CH]C(O)CCc1ccccc1 + [H] (hydrogen atom),4.206
C-H,[CH2]OCC(O)CCc1ccccc1 + [H] (hydrogen atom),4.222
C-O,COC[CH]CCc1ccccc1 + [OH] (hydroxyl radical),4.291
C-H,COCC(O)[CH]Cc1ccccc1 + [H] (hydrogen atom),4.382
C-C,[CH2]CC(O)COC + [c]1ccccc1 (phenyl radical),4.484
O-H,COCC([O])CCc1ccccc1 + [H] (hydrogen atom),4.679
C-H,COCC(O)CCc1c[c]ccc1 + [H] (hydrogen atom),4.873
C-H,COCC(O)CCc1cc[c]cc1 + [H] (hydrogen atom),4.891
C-H,COCC(O)CCc1[c]cccc1 + [H] (hydrogen atom),4.897

COCC(O)CN(C)C:

bond,radicals formed,bond dissociation enthalpy (eV)
C-N,C[N]CC(O)COC + [CH3] (methyl radical),3.393
C-C,COC[CH]O + [CH2]N(C)C,3.425
C-N,[CH2]C(O)COC + C[N]C,3.496
C-C,[CH2]OC + CN(C)C[CH]O,3.555
C-O,[CH3] (methyl radical) + CN(C)CC(O)C[O],3.617
C-O,C[O] (methoxy radical) + [CH2]C(O)CN(C)C,3.739
C-H,COC[C](O)CN(C)C + [H] (hydrogen atom),4.005
C-H,COCC(O)[CH]N(C)C + [H] (hydrogen atom),4.026
C-H,[CH2]N(C)CC(O)COC + [H] (hydrogen atom),4.048
C-H,[CH2]OCC(O)CN(C)C + [H] (hydrogen atom),4.180
C-H,CO[CH]C(O)CN(C)C + [H] (hydrogen atom),4.181
C-O,COC[CH]CN(C)C + [OH] (hydroxyl radical),4.244
O-H,COCC([O])CN(C)C + [H] (hydrogen atom),4.640

COCC(O)COC:

bond,radicals formed,bond dissociation enthalpy (eV)
C-C,[CH2]OC + COC[CH]O,3.613
C-O,[CH3] (methyl radical) + COCC(O)C[O],3.616
C-O,C[O] (methoxy radical) + [CH2]C(O)COC,3.730
C-H,COC[C](O)COC + [H] (hydrogen atom),4.083
C-H,CO[CH]C(O)COC + [H] (hydrogen atom),4.173
C-H,[CH2]OCC(O)COC + [H] (hydrogen atom),4.183
C-O,COC[CH]COC + [OH] (hydroxyl radical),4.258
O-H,COCC([O])COC + [H] (hydrogen atom),4.623

COCC(O)COC(C)=O:

bond,radicals formed,bond dissociation enthalpy (eV)
C-C,[CH2]OC + CC(=O)OC[CH]O,3.480
C-O,[CH3] (methyl radical) + CC(=O)OCC(O)C[O],3.634
C-C,COC[CH]O + [CH2]OC(C)=O,3.742
C-O,C[O] (methoxy radical) + [CH2]C(O)COC(C)=O,3.777
C-O,[CH2]C(O)COC + CC([O])=O,3.876
C-H,COC[C](O)COC(C)=O + [H] (hydrogen atom),4.004
C-C,COCC(O)CO[C]=O + [CH3] (methyl radical),4.115
C-H,CO[CH]C(O)COC(C)=O + [H] (hydrogen atom),4.181
C-H,[CH2]OCC(O)COC(C)=O + [H] (hydrogen atom),4.193
C-O,COC[CH]COC(C)=O + [OH] (hydroxyl radical),4.247
C-H,[CH2]C(=O)OCC(O)COC + [H] (hydrogen atom),4.285
C-O,COCC(O)C[O] + C[C]=O (acetyl radical),4.324
C-H,COCC(O)[CH]OC(C)=O + [H] (hydrogen atom),4.328
O-H,COCC([O])COC(C)=O + [H] (hydrogen atom),4.659

COCC(O)COOC:

bond,radicals formed,bond dissociation enthalpy (eV)
O-O,COCC(O)C[O] + C[O] (methoxy radical),1.646
C-O,COCC(O)CO[O] + [CH3] (methyl radical),2.903
C-O,[CH2]C(O)COC + CO[O],2.991
C-C,[CH2]OC + COOC[CH]O,3.604
C-O,[CH3] (methyl radical) + COOCC(O)C[O],3.633
C-O,C[O] (methoxy radical) + [CH2]C(O)COOC,3.732
C-H,COC[C](O)COOC + [H] (hydrogen atom),4.075
C-H,CO[CH]C(O)COOC + [H] (hydrogen atom),4.166
C-H,[CH2]OCC(O)COOC + [H] (hydrogen atom),4.184
C-O,COC[CH]COOC + [OH] (hydroxyl radical),4.227
O-H,COCC([O])COOC + [H] (hydrogen atom),4.673

COCC(O)CSC:

bond,radicals formed,bond dissociation enthalpy (eV)
C-S,COCC(O)C[S] + [CH3] (methyl radical),3.188
C-S,[CH2]C(O)COC + C[S],3.208
C-C,COC[CH]O + [CH2]SC,3.444
C-C,[CH2]OC + CSC[CH]O,3.565
C-O,[CH3] (methyl radical) + CSCC(O)C[O],3.629
C-O,C[O] (methoxy radical) + [CH2]C(O)CSC,3.748
C-H,COC[C](O)CSC + [H] (hydrogen atom),4.068
C-H,COCC(O)[CH]SC + [H] (hydrogen atom),4.070
C-H,[CH2]SCC(O)COC + [H] (hydrogen atom),4.075
C-H,CO[CH]C(O)CSC + [H] (hydrogen atom),4.177
C-H,[CH2]OCC(O)CSC + [H] (hydrogen atom),4.185
C-O,COC[CH]CSC + [OH] (hydroxyl radical),4.186
O-H,COCC([O])CSC + [H] (hydrogen atom),4.633

COOCC(C)O:

bond,radicals formed,bond dissociation enthalpy (eV)
O-O,C[O] (methoxy radical) + CC(O)C[O],1.672
C-O,[CH3] (methyl radical) + CC(O)CO[O],2.925
C-O,CO[O] + [CH2]C(C)O,3.075
C-C,COOC[CH]O + [CH3] (methyl radical),3.781
C-H,COOC[C](C)O + [H] (hydrogen atom),4.088
C-O,C[CH]COOC + [OH] (hydroxyl radical),4.228
C-H,[CH2]C(O)COOC + [H] (hydrogen atom),4.453
O-H,COOCC(C)[O] + [H] (hydrogen atom),4.696

COOCC(O)CBr:

bond,radicals formed,bond dissociation enthalpy (eV)
O-O,C[O] (methoxy radical) + [O]CC(O)CBr,1.690
C-O,[CH3] (methyl radical) + [O]OCC(O)CBr,2.945
C-O,CO[O] + [CH2]C(O)CBr,3.012
C-Br,[CH2]C(O)COOC + [Br] (bromine atom),3.104
C-C,COOC[CH]O + [CH2]Br,3.751
C-H,COOC[C](O)CBr + [H] (hydrogen atom),3.961
C-O,COOC[CH]CBr + [OH] (hydroxyl radical),4.073
C-H,COOCC(O)[CH]Br + [H] (hydrogen atom),4.349
O-H,COOCC([O])CBr + [H] (hydrogen atom),4.690